**Computed bonds broken and formed (gas phase, 298.15 K, bond dissociation enthalpies in kJ/mol, from a machine-learned potential, ±3 kJ/mol)**

O=C(O)c1ccc2nc(Br)[nH]c2c1 + ClCl (chlorine) -> O=C(O)c1cc2[nH]c(Br)nc2cc1Cl + Cl (hydrogen chloride); broken C-H in O=C(O)c1ccc2nc(Br)[nH]c2c1 478.1, Cl-Cl in ClCl (chlorine) 242.0; formed C-Cl in O=C(O)c1cc2[nH]c(Br)nc2cc1Cl 382.3, H-Cl in Cl (hydrogen chloride) 431.1; ΔH 720.1 - 813.4 = -93.3 kJ/mol

CCc1ccc(-c2ccc(Cl)cc2)o1 + F (hydrogen fluoride) -> FCc1ccc(-c2ccc(Cl)cc2)o1 + C (methane); broken C-C in CCc1ccc(-c2ccc(Cl)cc2)o1 304.8, F-H in F (hydrogen fluoride) 570.3; formed C-F in FCc1ccc(-c2ccc(Cl)cc2)o1 390.0, C-H in C (methane) 438.0; ΔH 875.1 - 828.0 = 47.1 kJ/mol